# Reaction enthalpies from bond strengths (calculated, isolated molecules, 298.15 K, bond dissociation enthalpies in kJ/mol, machine-learned potential, ±1.9 kJ/mol)

C#CC(C)(N)O + chlorine (ClCl) → CC(N)(O)Cl + chloroacetylene (C#CCl); broken C-C in C#CC(C)(N)O 490, Cl-Cl in chlorine (ClCl) 242; formed C-Cl in CC(N)(O)Cl 352, C-Cl in chloroacetylene (C#CCl) 459; ΔH 732 - 811 = -79 kJ/mol

C=CCN=CCBr + hydrogen sulfide (S) → C=CCN=CS + bromomethane (CBr); broken C-C in C=CCN=CCBr 374, S-H in hydrogen sulfide (S) 380; formed C-S in C=CCN=CS 323, C-H in bromomethane (CBr) 421; ΔH 754 - 744 = 10 kJ/mol

NC1OC1c1ccco1 + chlorine (ClCl) → NCl + ClC1OC1c1ccco1; broken N-C in NC1OC1c1ccco1 408, Cl-Cl in chlorine (ClCl) 242; formed N-Cl in NCl 256, C-Cl in ClC1OC1c1ccco1 374; ΔH 650 - 630 = 20 kJ/mol